Conformers, calculated (isolated molecules, atoms numbered as in the SMILES, hydrogens last, ±0.4 kJ/mol)

**C[S@](=O)CC(=O)C(=O)Cc1ccc([N+](=O)[O-])cc1**

| conformer | shape | ΔE (kJ/mol) |
| --- | --- | --- |
| 1 | C1-S2-C4-C5 75°; S2-C4-C5-O6 -98°; C4-C5-C7-O8 38°; C5-C7-C9-C10 164°; C7-C9-C10-C11 -71° | 0.0 |
| 2 | C1-S2-C4-C5 76°; S2-C4-C5-O6 -97°; C4-C5-C7-O8 38°; C5-C7-C9-C10 162°; C7-C9-C10-C11 -73° | 0.1 |
| 3 | C1-S2-C4-C5 68°; S2-C4-C5-O6 -96°; C4-C5-C7-O8 28°; C5-C7-C9-C10 68°; C7-C9-C10-C11 80° | 0.6 |
| 4 | C1-S2-C4-C5 78°; S2-C4-C5-O6 -94°; C4-C5-C7-O8 31°; C5-C7-C9-C10 -93°; C7-C9-C10-C11 -77° | 4.6 |

**CCO[C@H]1C[C@H]2Cc3nscc3N[C@H]2C[C@](O)(P(C)C)C1**

| conformer | shape | ΔE (kJ/mol) |
| --- | --- | --- |
| 1 | C1-C2-O3-C4 177°; C2-O3-C4-C5 155°; C15-C16-O17-H38 164°; C15-C16-P18-C19 60° | 0.0 |
| 2 | C1-C2-O3-C4 84°; C2-O3-C4-C5 88°; C15-C16-O17-H38 83°; C15-C16-P18-C19 164° | 7.1 |
| 3 | C1-C2-O3-C4 -172°; C2-O3-C4-C5 -60°; C15-C16-O17-H38 -173°; C15-C16-P18-C19 -68°; hydrogen bond N13-H···O17 2.29 Å | 8.4 |
| 4 | C1-C2-O3-C4 -82°; C2-O3-C4-C5 156°; C15-C16-O17-H38 -68°; C15-C16-P18-C19 164° | 9.4 |
| 5 | C1-C2-O3-C4 179°; C2-O3-C4-C5 73°; C15-C16-O17-H38 70°; C15-C16-P18-C19 70°; hydrogen bond O17-H···O3 2.23 Å | 9.9 |

**CCO[C@H]1C[C@H]2Cc3nscc3N[C@H]2C[C@@](O)(P(C)C)C1**

| conformer | shape | ΔE (kJ/mol) |
| --- | --- | --- |
| 1 | C1-C2-O3-C4 -177°; C2-O3-C4-C5 83°; C15-C16-O17-H38 -176°; C15-C16-P18-C19 -68° | 0.0 |
| 2 | C1-C2-O3-C4 178°; C2-O3-C4-C5 154°; C15-C16-O17-H38 71°; C15-C16-P18-C19 61° | 1.6 |
| 3 | C1-C2-O3-C4 -177°; C2-O3-C4-C5 83°; C15-C16-O17-H38 60°; C15-C16-P18-C19 -75° | 2.9 |
| 4 | C1-C2-O3-C4 -179°; C2-O3-C4-C5 82°; C15-C16-O17-H38 63°; C15-C16-P18-C19 -171° | 5.6 |
| 5 | C1-C2-O3-C4 180°; C2-O3-C4-C5 80°; C15-C16-O17-H38 179°; C15-C16-P18-C19 -169° | 6.4 |

**O=C(Nc1ccc2ncnnc2c1)Nc1ncno1**

| conformer | shape | ΔE (kJ/mol) |
| --- | --- | --- |
| 1 | O1-C2-N3-C4 0°; C2-N3-C4-C5 -180°; O1-C2-N14-C15 180°; C2-N14-C15-N16 0°; hydrogen bond N3-H···N16 1.92 Å | 0.0 |
| 2 | O1-C2-N3-C4 0°; C2-N3-C4-C5 1°; O1-C2-N14-C15 179°; C2-N14-C15-N16 0°; hydrogen bond N3-H···N16 1.92 Å | 0.2 |
| 3 | O1-C2-N3-C4 0°; C2-N3-C4-C5 180°; O1-C2-N14-C15 180°; C2-N14-C15-N16 -180° | 16.9 |
| 4 | O1-C2-N3-C4 0°; C2-N3-C4-C5 -1°; O1-C2-N14-C15 180°; C2-N14-C15-N16 -180° | 17.7 |